**Computed reaction thermochemistry (isolated molecules, 298.15 K, ±0.03 eV)**

reaction                                                                       type                                                heat of reaction (eV)  Gibbs energy of reaction (eV)
CC(C)(C)CC(=O)CP(=O)(O)O + O = CC(C)(C)CC(O)(O)CP(=O)(O)O                      hydration of the carbonyl group                     -0.255                 0.268
CC(C)(C)CC(=O)CP(=O)(O)O + ClCl = CC(C)(CCl)CC(=O)CP(=O)(O)O + Cl              chlorination of a saturated carbon                  -1.258                 -1.240
CC(C)(C)CC(=O)CP(=O)(O)O + CO = COC(O)(CC(C)(C)C)CP(=O)(O)O                    addition of methanol to the carbonyl group          -0.263                 0.325
CC(C)(C)CC(=O)CP(=O)(O)O + [H][H] = CC(C)(C)CC(O)CP(=O)(O)O                    hydrogenation of the C=O bond                       -0.584                 -0.234
CC(C)(C)CC(=O)CP(=O)(O)O + ClCl = CC(C)(C)CC(=O)C(Cl)P(=O)(O)O + Cl            chlorination of a saturated carbon                  -0.900                 -0.883
CC(C)(C)CC(=O)CP(=O)(O)O + NO = CC(C)(C)CC(CP(=O)(O)O)=NO + O                  oxime formation                                     -0.435                 -0.370
CC(C)(C)CC(=O)CP(=O)(O)O + CN = CN=C(CC(C)(C)C)CP(=O)(O)O + O                  imine formation with methylamine                    -0.117                 -0.045
CC(C)(C)CC(=O)CP(=O)(O)O + C#N = CC(C)(C)CC(O)(C#N)CP(=O)(O)O                  addition of hydrogen cyanide to the carbonyl group  -0.440                 0.042
COC(C)(O)c1ccc(N)cc1 + ClCl = COC(C)(O)c1ccc(N)c(Cl)c1 + Cl                    chlorination of the aromatic ring                   -1.330                 -1.297
COC(C)(O)c1ccc(N)cc1 + ClCl = CC(O)(OCCl)c1ccc(N)cc1 + Cl                      chlorination of a saturated carbon                  -1.363                 -1.322
COC(C)(O)c1ccc(N)cc1 + C = CC + COC(O)c1ccc(N)cc1                              exchange of groups with methane                     0.325                  0.269
COC(C)(O)c1ccc(N)cc1 + O[N+](=O)[O-] = COC(C)(O)c1ccc(N)cc1[N+](=O)[O-] + O    nitration of the aromatic ring with nitric acid     -1.148                 -1.047
COC(C)(O)c1ccc(N)cc1 = C=C(OC)c1ccc(N)cc1 + O                                  loss of water                                       0.611                  0.126
COC(C)(O)c1ccc(N)cc1 + ClCl = COC(O)(CCl)c1ccc(N)cc1 + Cl                      chlorination of a saturated carbon                  -1.246                 -1.214
COC(C)(O)c1ccc(N)cc1 + O[N+](=O)[O-] = COC(C)(O)c1ccc(N)c([N+](=O)[O-])c1 + O  nitration of the aromatic ring with nitric acid     -1.406                 -1.332
COC(C)(O)c1ccc(N)cc1 + C = COC(C)O + Cc1ccc(N)cc1                              exchange of groups with methane                     0.267                  0.123